Isomers (calculated, gas phase, 298.15 K)

C11H18ClNO3 (±0.3 kcal/mol)

isomer: enthalpy above the lowest of these (kcal/mol)
- COC(=O)[C@H]1C[C@H]2[C@H](CN[C@@H]2OC)[C@H](Cl)C1: 1.9
- COC(=O)[C@H]1C[C@H]2[C@H](CN[C@@H]2OC)[C@@H](Cl)C1: 0.9
- COC(=O)[C@H]1C[C@H]2[C@H](CN[C@H]2OC)[C@@H](Cl)C1: 0.0
- COC(=O)[C@H]1C[C@H]2[C@@H](CN[C@H]2OC)[C@H](Cl)C1: 0.0

C16H29N3O4 (±0.3 kcal/mol)

- CCOCC(=O)NC1([C@H](O)N(O)[C@@]23C[C@H](C)C[C@H]2CCN3)CC1: 12.4
- CCOCC(=O)NC1([C@H](O)N(O)[C@@]23C[C@H](C)C[C@@H]2CCN3)CC1: 7.7
- CCOCC(=O)NC1([C@H](O)N(O)[C@]23C[C@@H](C)C[C@H]2CCN3)CC1: 3.2
- CCOCC(=O)NC1([C@H](O)N(O)[C@]23C[C@H](C)C[C@H]2CCN3)CC1: 0.0

C7H7FO (±0.19 kcal/mol)

- C#CCC(=O)/C=C\CF: 0.4
- C#CCC(=O)/C=C/CF: 0.0

C12H16N2 (±0.6 kcal/mol)

- CC(C)c1ccc2c(CN)c[nH]c2c1: 14.3
- CC(C)c1c[nH]c2cc(CN)ccc12: 14.0
- CC(C)(C)c1c[nH]c2cc(N)ccc12: 8.0
- CCc1nc2ccc(C(C)C)cc2[nH]1: 2.5
- Cc1ccc2nc(C(C)(C)C)[nH]c2c1: 0.0

C10H14FN3O2 (±0.7 kcal/mol)

- CC[C@H](N)c1cc(N)c([N+](=O)[O-])c(F)c1C: 48.4
- C=C(F)COC(=O)n1c(CC)cnc1CN: 0.0

C9H10O2 (±0.5 kcal/mol)

- CC#CC1=C[C@H](CC(=O)O)C1: 58.3
- C=COCC(=C)c1ccco1: 55.4
- COCc1cccc(C=O)c1: 23.3
- CCC(=O)Oc1ccccc1: 0.0

C8H14O3 (±0.2 kcal/mol)

- O=C1[C@H](CCO)CC[C@H]1CO: 1.9
- O=C1[C@H](CCO)CC[C@@H]1CO: 0.0

C8H12O (±0.19 kcal/mol)

- C=C[C@H]1CC[C@H]1[C@@H]1CO1: 2.2
- C=C[C@H]1CC[C@H]1[C@H]1CO1: 1.5
- C=C[C@H]1CC[C@@H]1[C@@H]1CO1: 0.1
- C=C[C@H]1CC[C@@H]1[C@H]1CO1: 0.0